Tautomeric equilibria, computed (isolated molecules, 298.15 K, ±0.4 kcal/mol):

tautomer A: tautomer B, ΔH (A to B) (kcal/mol), ΔG (A to B) (kcal/mol)
C=CCNC(=O)C(N)Cl: C=CCN=C(O)C(N)Cl, 15.1, 15.7
C=CCNC(=O)C(N)Cl: C=CCNC(O)=C(N)Cl, 27.5, 27.8
C=CCNC(=O)C(N)Cl: C=CCNC(O)C(=N)Cl, 21.1, 21.6
C=CCNC(=O)C(N)F: C=CCNC(O)C(=N)F, 20.5, 20.4
C=CCNC(=O)C(N)F: C=CCNC(O)=C(N)F, 29.9, 29.9
C=CCNC(=O)C(N)F: C=CCN=C(O)C(N)F, 15.0, 15.6
C=CCNC(=O)C(N)N: C=CCN=C(O)C(N)N, 13.2, 13.5
C=CCNC(=O)C(N)N: C=CCNC(O)=C(N)N, 25.5, 25.5
C=CCNC(=O)C(N)N: C=CCNC(O)C(=N)N, 11.4, 11.9